**Enthalpies of homolysis, computed (gas phase, 298.15 K, machine-learned potential, ±2 kJ/mol)**

**C#CC1CC(C=C)CO1**

bond	radicals formed	enthalpy of homolysis (kJ/mol)
C-H	[C]#CC1CC(C=C)CO1 + [H] (hydrogen atom)	555
C-C	[C]#C + C=CC1C[CH]OC1	493
C-H	[CH]=CC1COC(C#C)C1 + [H] (hydrogen atom)	466
C-H	C#CC1CC([C]=C)CO1 + [H] (hydrogen atom)	454
C-H	C#CC1[CH]C(C=C)CO1 + [H] (hydrogen atom)	419
C-C	C#CC1C[CH]CO1 + [CH]=C (vinyl radical)	413
C-H	C#CC1CC(C=C)[CH]O1 + [H] (hydrogen atom)	394
C-H	C#CC1C[C](C=C)CO1 + [H] (hydrogen atom)	348
C-H	C#C[C]1CC(C=C)CO1 + [H] (hydrogen atom)	344

**C#CC1CC(C=O)CO1**

bond	radicals formed	enthalpy of homolysis (kJ/mol)
C-H	[C]#CC1CC(C=O)CO1 + [H] (hydrogen atom)	555
C-C	[C]#C + O=CC1C[CH]OC1	495
C-H	C#CC1[CH]C(C=O)CO1 + [H] (hydrogen atom)	416
C-H	C#CC1CC(C=O)[CH]O1 + [H] (hydrogen atom)	391
C-H	C#CC1CC([C]=O)CO1 + [H] (hydrogen atom)	375
C-H	C#CC1C[C](C=O)CO1 + [H] (hydrogen atom)	368
C-H	C#C[C]1CC(C=O)CO1 + [H] (hydrogen atom)	349
C-C	C#CC1C[CH]CO1 + [CH]=O (formyl radical)	339

**C#CC1CC(CO)CO1**

bond	radicals formed	enthalpy of homolysis (kJ/mol)
C-H	[C]#CC1CC(CO)CO1 + [H] (hydrogen atom)	556
C-C	[C]#C + OCC1C[CH]OC1	496
O-H	C#CC1CC(C[O])CO1 + [H] (hydrogen atom)	442
C-H	C#CC1[CH]C(CO)CO1 + [H] (hydrogen atom)	418
C-H	C#CC1C[C](CO)CO1 + [H] (hydrogen atom)	413
C-O	C#CC1CC([CH2])CO1 + [OH] (hydroxyl radical)	398
C-H	C#CC1CC([CH]O)CO1 + [H] (hydrogen atom)	394
C-H	C#CC1CC(CO)[CH]O1 + [H] (hydrogen atom)	394
C-C	C#CC1C[CH]CO1 + [CH2]O	358
C-H	C#C[C]1CC(CO)CO1 + [H] (hydrogen atom)	346

**C#CC1CC(Cl)CO1**

bond	radicals formed	enthalpy of homolysis (kJ/mol)
C-H	[C]#CC1CC(Cl)CO1 + [H] (hydrogen atom)	557
C-C	[C]#C + ClC1C[CH]OC1	493
C-H	C#CC1[CH]C(Cl)CO1 + [H] (hydrogen atom)	413
C-H	C#CC1C[C](Cl)CO1 + [H] (hydrogen atom)	403
C-H	C#CC1CC(Cl)[CH]O1 + [H] (hydrogen atom)	381
C-H	C#C[C]1CC(Cl)CO1 + [H] (hydrogen atom)	347
C-Cl	C#CC1C[CH]CO1 + [Cl] (chlorine atom)	345

**C#CC1CC(F)CO1**

bond	radicals formed	enthalpy of homolysis (kJ/mol)
C-H	[C]#CC1CC(F)CO1 + [H] (hydrogen atom)	556
C-C	[C]#C + FC1C[CH]OC1	494
C-F	C#CC1C[CH]CO1 + [F] (fluorine atom)	470
C-H	C#CC1[CH]C(F)CO1 + [H] (hydrogen atom)	420
C-H	C#CC1C[C](F)CO1 + [H] (hydrogen atom)	420
C-H	C#CC1CC(F)[CH]O1 + [H] (hydrogen atom)	387
C-H	C#C[C]1CC(F)CO1 + [H] (hydrogen atom)	347

**C#CC1CC(N)CO1**

bond	radicals formed	enthalpy of homolysis (kJ/mol)
C-H	[C]#CC1CC(N)CO1 + [H] (hydrogen atom)	554
C-C	[C]#C + NC1C[CH]OC1	492
N-H	C#CC1CC([NH])CO1 + [H] (hydrogen atom)	420
C-H	C#CC1[CH]C(N)CO1 + [H] (hydrogen atom)	416
C-H	C#CC1CC(N)[CH]O1 + [H] (hydrogen atom)	394
C-H	C#CC1C[C](N)CO1 + [H] (hydrogen atom)	387
C-N	C#CC1C[CH]CO1 + [NH2] (amino radical)	356
C-H	C#C[C]1CC(N)CO1 + [H] (hydrogen atom)	347

**C#CC1CC(OC(C)=O)CO1**

bond	radicals formed	enthalpy of homolysis (kJ/mol)
C-H	[C]#CC1CC(OC(C)=O)CO1 + [H] (hydrogen atom)	556
C-C	[C]#C + CC(=O)OC1C[CH]OC1	492
C-O	C#CC1CC([O])CO1 + C[C]=O (acetyl radical)	419
C-H	C#CC1[CH]C(OC(C)=O)CO1 + [H] (hydrogen atom)	418
C-H	C#CC1C[C](OC(C)=O)CO1 + [H] (hydrogen atom)	416
C-H	C#CC1CC(OC([CH2])=O)CO1 + [H] (hydrogen atom)	412
C-C	C#CC1CC(O[C]=O)CO1 + [CH3] (methyl radical)	396
C-H	C#CC1CC(OC(C)=O)[CH]O1 + [H] (hydrogen atom)	389
C-O	C#CC1C[CH]CO1 + CC([O])=O	368
C-H	C#C[C]1CC(OC(C)=O)CO1 + [H] (hydrogen atom)	345

**C#CC1CC(OC)CO1**

bond	radicals formed	enthalpy of homolysis (kJ/mol)
C-H	[C]#CC1CC(OC)CO1 + [H] (hydrogen atom)	556
C-C	[C]#C + COC1C[CH]OC1	495
C-H	C#CC1[CH]C(OC)CO1 + [H] (hydrogen atom)	422
C-H	C#CC1CC(O[CH2])CO1 + [H] (hydrogen atom)	402
C-H	C#CC1C[C](OC)CO1 + [H] (hydrogen atom)	401
C-H	C#CC1CC(OC)[CH]O1 + [H] (hydrogen atom)	393
C-O	C#CC1C[CH]CO1 + C[O] (methoxy radical)	354
C-O	C#CC1CC([O])CO1 + [CH3] (methyl radical)	350
C-H	C#C[C]1CC(OC)CO1 + [H] (hydrogen atom)	346